Distorted molecules, computed positions (Å) and forces (eV/Å, ±0.009). Atoms in the order of the SMILES, hydrogens last

# C=COC/C=C\S

Energy above the relaxed shape: 1.850 eV

atom x y z Fx Fy Fz
C1 -0.701 0.809 -1.755 -3.065 -2.571 5.144
C2 0.546 0.660 -1.949 5.536 -2.355 2.104
O3 1.550 -0.119 -1.169 -3.284 0.699 -0.424
C4 0.890 -0.873 -0.066 0.734 -0.273 -1.299
C5 0.664 0.118 1.094 6.567 -0.687 -4.808
C6 -0.269 0.080 1.910 -5.963 -1.474 2.891
S7 -1.670 -1.120 1.892 1.982 -0.241 -0.931
H8 -1.173 1.300 -2.476 -2.218 2.181 -2.584
H9 -1.323 0.390 -0.845 1.433 0.812 -2.123
H10 1.081 1.161 -2.694 0.665 0.412 -1.179
H11 -0.114 -1.364 -0.506 2.253 0.943 1.307
H12 1.714 -1.680 0.175 -1.918 1.452 -0.245
H13 1.549 0.848 1.293 -1.726 -1.302 -0.638
H14 -0.254 0.811 2.624 -0.567 1.400 2.157
H15 -2.617 -0.510 2.539 -0.429 1.003 0.629

# FC(F)(F)c1ccc(-c2ccco2)cc1

Energy above the relaxed shape: 0.391 eV

atom x y z Fx Fy Fz
F1 -1.031 4.260 -1.287 0.012 -0.070 0.019
C2 -1.104 3.726 -0.064 0.064 0.014 0.239
F3 -2.382 3.842 0.332 0.024 -0.029 -0.026
F4 -0.378 4.496 0.753 0.001 -0.007 -0.018
C5 -0.647 2.299 -0.046 -0.869 0.080 -2.277
C6 -0.087 1.707 1.016 0.925 4.070 5.470
C7 0.312 0.437 1.135 0.363 -2.366 -0.766
C8 0.123 -0.381 0.018 0.112 -0.438 -0.053
C9 0.525 -1.778 0.044 -0.038 -0.004 -0.097
C10 0.460 -2.786 -0.871 0.013 -0.024 -0.005
C11 1.023 -3.940 -0.245 -0.009 -0.019 -0.032
C12 1.385 -3.549 1.001 0.002 -0.013 0.026
O13 1.090 -2.238 1.196 0.012 0.017 0.035
C14 -0.457 0.165 -1.132 -0.017 0.008 -0.025
C15 -0.842 1.495 -1.165 -0.172 0.073 -0.428
H16 0.082 2.398 1.968 -0.372 -1.474 -2.048
H17 0.762 0.025 2.025 -0.043 0.197 0.025
H18 0.063 -2.719 -1.869 0.000 0.002 0.005
H19 1.139 -4.923 -0.664 0.000 0.012 0.007
H20 1.839 -4.056 1.831 0.001 0.009 -0.009
H21 -0.606 -0.453 -2.006 -0.001 0.004 0.011
H22 -1.285 1.910 -2.058 -0.006 -0.044 -0.051

# NCC[C@H](C=O)c1ccc(Cl)cc1

Energy above the relaxed shape: 8.061 eV

atom x y z Fx Fy Fz
N1 -2.257 -0.034 1.529 -10.496 3.117 1.840
C2 -1.123 -0.631 1.926 3.617 0.611 -3.977
C3 -0.813 -1.631 0.736 -0.451 0.247 -1.303
C4 -0.641 -0.865 -0.663 -1.958 1.124 0.307
C5 -0.476 -1.847 -1.828 -0.405 -0.876 1.009
O6 -0.505 -3.091 -1.592 0.358 4.127 -2.239
C7 0.555 0.262 -0.743 -24.777 4.626 0.062
C8 1.626 -0.114 -0.626 19.926 -8.466 1.536
C9 2.701 0.721 -0.598 1.618 5.839 -1.694
C10 2.312 2.226 -0.746 2.884 -5.829 1.857
Cl11 3.760 3.155 -0.423 -0.947 0.818 -0.509
C12 0.963 2.532 -0.632 2.061 6.750 0.080
C13 0.026 1.592 -0.582 -2.503 -0.373 -1.477
H14 -3.242 -0.715 1.673 3.682 1.838 -0.795
H15 -2.625 0.729 2.298 1.468 -1.999 -2.336
H16 -0.438 0.298 1.984 0.079 -2.038 0.023
H17 -1.229 -1.101 2.793 0.421 -2.188 3.792
H18 0.222 -1.956 0.835 -0.379 -1.447 0.587
H19 -1.790 -2.498 0.533 3.407 2.454 0.998
H20 -1.695 -0.327 -0.779 2.231 -0.800 -0.305
H21 -0.368 -1.116 -2.855 -0.104 -2.795 1.763
H22 1.911 -1.182 -0.561 -0.488 0.373 -0.168
H23 3.804 0.472 -0.752 -1.859 0.162 0.672
H24 0.789 3.757 -0.598 -0.064 -3.364 0.006
H25 -1.103 2.008 -0.626 2.675 -1.909 0.271

# CN(C)COC(=O)/C=C\CC(=O)O

Energy above the relaxed shape: 0.247 eV

atom x y z Fx Fy Fz
C1 3.500 0.818 -0.204 -0.014 0.056 0.067
N2 2.966 -0.298 0.558 0.812 -0.281 -0.253
C3 3.324 -1.590 -0.080 -6.003 0.434 0.507
C4 1.631 -0.131 0.954 0.172 -0.317 -0.170
O5 0.743 -0.111 -0.233 -0.015 0.001 -0.003
C6 -0.549 0.014 0.028 -0.029 -0.002 -0.002
O7 -0.987 0.126 1.162 0.018 -0.009 -0.007
C8 -1.363 -0.017 -1.201 -0.005 -0.007 0.008
C9 -2.616 0.446 -1.285 -0.026 0.011 -0.023
C10 -3.426 1.094 -0.200 0.020 -0.003 -0.027
C11 -4.262 0.056 0.545 0.017 -0.017 0.040
O12 -5.435 -0.101 0.350 -0.009 -0.007 -0.006
O13 -3.586 -0.682 1.431 -0.008 0.026 -0.033
H14 3.311 1.745 0.332 0.003 0.045 -0.010
H15 3.061 0.892 -1.205 -0.003 0.002 -0.026
H16 4.577 0.694 -0.307 -0.013 0.021 0.001
H17 4.314 -1.711 -0.161 3.523 -0.324 -0.215
H18 2.795 -1.657 -1.073 0.788 -0.037 0.576
H19 2.841 -2.381 0.547 0.742 0.422 -0.459
H20 1.490 0.816 1.469 0.041 -0.002 -0.014
H21 1.298 -0.954 1.580 -0.012 -0.012 0.008
H22 -0.878 -0.428 -2.074 0.001 0.000 0.000
H23 -3.113 0.349 -2.243 0.010 0.001 0.021
H24 -4.123 1.800 -0.640 0.004 0.001 0.004
H25 -2.779 1.607 0.509 -0.002 0.002 0.006
H26 -2.649 -0.405 1.437 -0.010 -0.005 0.010